Effects of one substituent (computed, gas phase, 298.15 K, from a machine-learned potential, ±0.03 eV)

Bond dissociation enthalpy:

substituent: molecule | product | bond dissociation enthalpy (eV)
tert-butyl: CC(C)(C)NC(=O)NCO | CC(C)(C)NC(=O)[N]CO + [H] | 4.493
carboxymethyl: O=C(O)CNC(=O)NCO | O=C(O)CNC(=O)[N]CO + [H] | 4.527
aminomethyl: NCNC(=O)NCO | NCNC(=O)[N]CO + [H] | 4.532
2-oxopropyl: CC(=O)CNC(=O)NCO | CC(=O)CNC(=O)[N]CO + [H] | 4.545
methoxymethyl: COCNC(=O)NCO | COCNC(=O)[N]CO + [H] | 4.546
H: NC(=O)NCO | NC(=O)[N]CO + [H] | 4.563
hydroxymethyl: O=C(NCO)NCO | O=C([N]CO)NCO + [H] | 4.576
silyl: O=C(N[SiH3])NCO | O=C([N]CO)N[SiH3] + [H] | 4.578
dimethylphosphino: CP(C)NC(=O)NCO | CP(C)NC(=O)[N]CO + [H] | 4.655
acetyl: CC(=O)NC(=O)NCO | CC(=O)NC(=O)[N]CO + [H] | 4.800

Hydrolysis of the C(=O)-N bond with O:

substituent: molecule | product | reaction enthalpy (eV)
methoxy: COCNC(=O)Cc1ccc(C)cc1 | COCN + Cc1ccc(CC(=O)O)cc1 | 0.269
acetoxy: CC(=O)OCNC(=O)Cc1ccc(C)cc1 | CC(=O)OCN + Cc1ccc(CC(=O)O)cc1 | 0.290
H: CNC(=O)Cc1ccc(C)cc1 | CN + Cc1ccc(CC(=O)O)cc1 | 0.359
hydroxymethyl: Cc1ccc(CC(=O)NCCO)cc1 | Cc1ccc(CC(=O)O)cc1 + NCCO | 0.361
oxiranyl: Cc1ccc(CC(=O)NCC2CO2)cc1 | Cc1ccc(CC(=O)O)cc1 + NCC1CO1 | 0.366
cyanomethyl: Cc1ccc(CC(=O)NCCC#N)cc1 | Cc1ccc(CC(=O)O)cc1 + N#CCCN | 0.396